# Calculated torsional profiles (isolated molecules, the rest relaxed at each angle, atoms numbered as in the SMILES, hydrogens last, from a machine-learned potential, ±0.4 kJ/mol)

## CCC(=O)F

C1-C2-C3-O4 angle (degrees): energy (kJ/mol)
0: 0.0
30: 3.3
60: 7.4
90: 5.9
120: 4.5
150: 6.5
180: 8.5
210: 6.5
240: 4.5
270: 5.9
300: 7.4
330: 3.3

## OC[SiH3]

H4-O1-C2-Si3 angle (degrees): energy (kJ/mol)
0: 7.5
30: 4.6
60: 2.1
90: 3.9
120: 5.2
150: 2.1
180: 0.0
210: 2.1
240: 5.2
270: 3.9
300: 2.1
330: 4.6